Conformers, computed (isolated molecules, atoms numbered as in the SMILES, hydrogens last, ±0.1 kcal/mol)

**N#C[C@H]1CO[C@H]2[C@@H](CSc3ccccc3)CCN[C@@H]2C1**

conformer: shape | relative energy (kcal/mol)
1: C6-C7-C8-S9 -108°; C7-C8-S9-C10 84°; C8-S9-C10-C11 -124°; C2 on C3 axial; C7 on C6 equatorial; N18 on C19 equatorial; O5 on C6 equatorial; C8 on C7 axial; C20 on C19 equatorial | 0.00
2: C6-C7-C8-S9 -163°; C7-C8-S9-C10 70°; C8-S9-C10-C11 -167° | 4.36
3: C6-C7-C8-S9 -65°; C7-C8-S9-C10 -67°; C8-S9-C10-C11 -56° | 5.38
4: C6-C7-C8-S9 -174°; C7-C8-S9-C10 -93°; C8-S9-C10-C11 -55° | 5.77
5: C6-C7-C8-S9 -174°; C7-C8-S9-C10 -91°; C8-S9-C10-C11 127° | 5.87

**C#Cc1ccc(C2CC2)nc1**

conformer: shape; relative energy (kcal/mol)
1: C5-C6-C7-C8 147°; 0.00
2: C5-C6-C7-C8 35°; 1.79

**c1ccc(Nc2cccc3ccc4ccccc4c23)cc1**

conformer: shape | relative energy (kcal/mol)
1: C3-C4-N5-C6 168°; C4-N5-C6-C7 -108° | 0.00
2: C3-C4-N5-C6 4°; C4-N5-C6-C7 -66° | 0.78
3: C3-C4-N5-C6 -40°; C4-N5-C6-C7 -22° | 0.85

**COC(=O)[C@H]1[C@@H]2[C@@H](C(C)=O)[C@H]12**

1: C1-O2-C3-O4 0°; O2-C3-C5-C6 147°; C6-C7-C8-C9 -147° | 0.00
2: C1-O2-C3-O4 0°; O2-C3-C5-C6 -33°; C6-C7-C8-C9 -148° | 0.45

**O=C(O)/C=C\Cl**

1: O1-C2-O3-H7 0°; O1-C2-C4-C5 0° | 0.00
2: O1-C2-O3-H7 0°; O1-C2-C4-C5 -178° | 0.67
3: O1-C2-O3-H7 180°; O1-C2-C4-C5 -180° | 2.72
4: O1-C2-O3-H7 179°; O1-C2-C4-C5 -4° | 5.94

**OCCCC[C@H](Cl)C1CC1**

1: H11-O1-C2-C3 176°; O1-C2-C3-C4 76°; C2-C3-C4-C5 -61°; C3-C4-C5-C6 -55°; C4-C5-C6-Cl7 -59° | 0.00
2: H11-O1-C2-C3 -62°; O1-C2-C3-C4 -54°; C2-C3-C4-C5 -56°; C3-C4-C5-C6 -54°; C4-C5-C6-Cl7 -58° | 0.60
3: H11-O1-C2-C3 -63°; O1-C2-C3-C4 -178°; C2-C3-C4-C5 -175°; C3-C4-C5-C6 -59°; C4-C5-C6-Cl7 -59° | 0.75
4: H11-O1-C2-C3 179°; O1-C2-C3-C4 -63°; C2-C3-C4-C5 -172°; C3-C4-C5-C6 -60°; C4-C5-C6-Cl7 -60° | 0.96
5: H11-O1-C2-C3 180°; O1-C2-C3-C4 -177°; C2-C3-C4-C5 -66°; C3-C4-C5-C6 -173°; C4-C5-C6-Cl7 -63° | 1.14